Proton affinities, computed (gas phase, 298.15 K, ±0.02 eV)

Oc1coc(Cl)n1:

ion formed	atom	proton affinity (eV)
Oc1coc(Cl)[nH+]1	N	8.810
[OH2+]c1coc(Cl)n1	O	7.108

CSc1cocc1C:

ion formed	atom	proton affinity (eV)
C[SH+]c1cocc1C	S	8.583

COC(=O)OCS(C)=O:

ion formed	atom	proton affinity (eV)
COC(=O)OCS(C)=[OH+]	O	9.395

NCc1nccc(N)n1:

ion formed	atom	proton affinity (eV)
NCc1nc(N)cc[nH+]1	N	10.339
Nc1ccnc(C[NH3+])n1	N	10.030
NCc1nccc(N)[nH+]1	N	9.998
NCc1nccc([NH3+])n1	N	8.649